Calculated geometry of CC(=O)N[C@H]1CNC[C@H]1[Si](C)(C)C, C9H20N2OSi (gas phase, Å, at the energy minimum)

Rotational constants (GHz): 0.809, 0.612, 0.442

33
CC(=O)N[C@H]1CNC[C@H]1[Si](C)(C)C C9H20N2OSi
H -1.41 1.43 -2.56
C 0.39 3.24 -0.60
C -1.22 -0.72 0.63
H 0.71 1.41 2.08
H 1.02 3.67 -1.38
C 1.01 -3.33 -0.99
C -0.32 1.05 2.05
H 0.81 3.53 0.37
N -0.40 -0.26 2.71
H 2.09 -0.34 -0.98
H -2.05 -0.94 -0.04
H 2.72 1.30 -1.20
H 1.86 -3.04 -0.37
H 0.20 1.23 -3.24
C -1.54 -0.94 2.10
N -0.13 -1.59 0.24
C 2.03 0.69 -0.61
C -0.18 -2.43 -0.83
C -0.84 0.78 0.61
O -1.12 -2.45 -1.61
H 0.72 -4.35 -0.73
H -0.49 -0.17 3.72
H -0.63 -0.15 -2.50
H 2.37 0.70 0.42
H -1.56 -1.99 2.38
H 0.64 -1.65 0.88
H -0.60 3.70 -0.68
H -2.51 -0.48 2.34
C -0.45 0.93 -2.42
H 1.31 -3.33 -2.04
Si 0.29 1.38 -0.77
H -1.78 1.33 0.48
H -0.95 1.81 2.53